Conformers (computed, gas phase, atoms numbered as in the SMILES, hydrogens last, from a machine-learned potential, ±0.004 eV)

FC(F)(F)O[C@@H]1C=CC2=CC=C[C@H]21:

conformer  shape                                 energy above the lowest (eV)
1          F1-C2-O5-C6 -179°; C2-O5-C6-C7 -159°  0.000
2          F1-C2-O5-C6 -64°; C2-O5-C6-C7 -96°    0.018
3          F1-C2-O5-C6 -164°; C2-O5-C6-C7 76°    0.124
4          F1-C2-O5-C6 -75°; C2-O5-C6-C7 35°     0.126

FC(F)[C@@H]1C=CC2=CC=C[C@@H]21:

conformer  shape              energy above the lowest (eV)
1          F1-C2-C4-C5 -175°  0.000
2          F1-C2-C4-C5 -65°   0.062

FC[C@@H]1C=CC2=CC=C[C@@H]21:

conformer  shape              energy above the lowest (eV)
1          F1-C2-C3-C4 -174°  0.000
2          F1-C2-C3-C4 57°    0.073

N#CC[C@@H]1C=CC2=CC=C[C@H]21:

conformer  shape             energy above the lowest (eV)
1          C2-C3-C4-C5 177°  0.000
2          C2-C3-C4-C5 -63°  0.014